Enthalpies of isomers, computed (isolated molecules, 298.15 K)

C14H21N6OPS (±1.4 kJ/mol)

| isomer | relative enthalpy (kJ/mol) |
| --- | --- |
| C=C[C@](C)(c1nc[nH]n1)N(c1conn1)[C@@H](C1CSC1)P(C)C | 1.1 |
| C=C[C@](C)(c1nc[nH]n1)N(c1conn1)[C@H](C1CSC1)P(C)C | 0.0 |

C11H15N3S (±3 kJ/mol)

| isomer | relative enthalpy (kJ/mol) |
| --- | --- |
| N#CCN(c1ccsn1)C1CCCCC1 | 0.0 |
| NNc1cncc2c1C[C@H]1CCS[C@@H]1C2 | 17.4 |
| C#Cc1nnc(CSC2CCCCC2)[nH]1 | 133.8 |

C6H9NO4 (±0.9 kJ/mol)

| isomer | relative enthalpy (kJ/mol) |
| --- | --- |
| COC(=O)C(=O)/C=C/[C@H](N)O | 1.6 |
| COC(=O)C(=O)/C=C\[C@H](N)O | 0.0 |

C8H11N (±1.7 kJ/mol)

| isomer | relative enthalpy (kJ/mol) |
| --- | --- |
| CC#CC=C=CCCN | 210.6 |
| C#CCC(=N)CCC=C | 151.6 |
| CC(C)C=C=CCC#N | 62.5 |
| C=C(C)C(=N)CC#CC | 107.6 |
| CC#CC(=N)CC1CC1 | 156.9 |
| C/C(=C\C#N)C1CCC1 | 17.0 |
| C#CC=C=CCN(C)C | 273.3 |
| C=C(C)CC(=N)C#CC | 117.8 |
| CCC=C=CCCC#N | 61.7 |
| C#CCC[C@H](N)C#CC | 215.2 |
| C=C(C)/C(C)=C/CC#N | 0.0 |
| C=CCC(=N)CC#CC | 132.5 |

C11H15N5O4S2 (±1.3 kJ/mol)

| isomer | relative enthalpy (kJ/mol) |
| --- | --- |
| CO[C@H]1[C@]2(N[C@@H](O)c3cccnn3)N[C@@H]2S[C@]1(SC)[N+](=O)[O-] | 10.7 |
| CO[C@H]1[C@@]2(N[C@H](O)c3cccnn3)N[C@H]2S[C@@]1(SC)[N+](=O)[O-] | 0.0 |
| CO[C@H]1[C@]2(N[C@H](O)c3cccnn3)N[C@@H]2S[C@@]1(SC)[N+](=O)[O-] | 1.1 |

C14H17F (±1 kJ/mol)

| isomer | relative enthalpy (kJ/mol) |
| --- | --- |
| C=C[C@H](C)C[C@H](C=C)c1ccc(F)cc1 | 2.3 |
| C=C[C@H](C)C[C@@H](C=C)c1ccc(F)cc1 | 0.0 |

C12H7Cl (±2 kJ/mol)

| isomer | relative enthalpy (kJ/mol) |
| --- | --- |
| C#Cc1ccc2cccc(Cl)c2c1 | 2.8 |
| C#Cc1cccc2ccc(Cl)cc12 | 0.0 |
| C#Cc1ccc(Cl)c2ccccc12 | 1.6 |

C15H20BrNO5S (±1.4 kJ/mol)

| isomer | relative enthalpy (kJ/mol) |
| --- | --- |
| COC(=O)[C@]1(Br)COC[C@H]1NC(=O)c1scc(C)c1CCCO | 8.2 |
| COC(=O)[C@]1(Br)COC[C@@H]1NC(=O)c1scc(C)c1CCCO | 0.0 |